# Reaction thermochemistry, computed (gas phase, 298.15 K, from a machine-learned potential, ±3 kJ/mol)

reaction,type,reaction enthalpy (kJ/mol),Gibbs energy of reaction (kJ/mol)
CC(C)(C)c1cc(CO)on1 + C -> CC + CC(C)c1cc(CO)on1,exchange of groups with methane,22,15
CC(C)(C)c1cc(CO)on1 + ClCl -> CC(C)(C)c1cc(C(O)Cl)on1 + Cl,chlorination of a saturated carbon,-130,-126
CC(C)(C)c1cc(CO)on1 + ClCl -> CC(C)(CCl)c1cc(CO)on1 + Cl,chlorination of a saturated carbon,-118,-115
CC(C)(C)c1cc(CO)on1 + ClCl -> CC(C)(C)c1noc(CO)c1Cl + Cl,chlorination of the aromatic ring,-106,-103
CC(C)(C)c1cc(CO)on1 -> CC(C)(C)c1cc(C=O)on1 + [H][H],loss of hydrogen from the alcohol,73,38
CC(C)(C)c1cc(CO)on1 + O[N+](=O)[O-] -> CC(C)(C)c1noc(CO)c1[N+](=O)[O-] + O,nitration of the aromatic ring with nitric acid,-106,-94
CC(C)(C)c1cc(Cl)no1 + ClCl -> CC(C)(C)c1onc(Cl)c1Cl + Cl,chlorination of the aromatic ring,-97,-94
CC(C)(C)c1cc(Cl)no1 + ClCl -> CC(C)(CCl)c1cc(Cl)no1 + Cl,chlorination of a saturated carbon,-116,-113
CC(C)(C)c1cc(Cl)no1 + O[N+](=O)[O-] -> CC(C)(C)c1onc(Cl)c1[N+](=O)[O-] + O,nitration of the aromatic ring with nitric acid,-81,-73
CC(C)(C)c1cc(Cl)no1 + C -> CC(C)C + Cc1cc(Cl)no1,exchange of groups with methane,20,10
CC(C)(C)c1cc(Cl)no1 + C -> CC + CC(C)c1cc(Cl)no1,exchange of groups with methane,23,17
CC(C)(C)c1cc(F)no1 + C -> CC + CC(C)c1cc(F)no1,exchange of groups with methane,23,17
CC(C)(C)c1cc(F)no1 + ClCl -> CC(C)(CCl)c1cc(F)no1 + Cl,chlorination of a saturated carbon,-116,-113
CC(C)(C)c1cc(F)no1 + C -> CC(C)C + Cc1cc(F)no1,exchange of groups with methane,19,10
CC(C)(C)c1cc(F)no1 + O[N+](=O)[O-] -> CC(C)(C)c1onc(F)c1[N+](=O)[O-] + O,nitration of the aromatic ring with nitric acid,-79,-71
CC(C)(C)c1cc(F)no1 + ClCl -> CC(C)(C)c1onc(F)c1Cl + Cl,chlorination of the aromatic ring,-94,-91
CC(C)(C)c1cc(O)on1 + C -> CC + CC(C)c1cc(O)on1,exchange of groups with methane,16,9
CC(C)(C)c1cc(O)on1 + ClCl -> CC(C)(CCl)c1cc(O)on1 + Cl,chlorination of a saturated carbon,-121,-119
CC(C)(C)c1cc(O)on1 + O[N+](=O)[O-] -> CC(C)(C)c1noc(O)c1[N+](=O)[O-] + O,nitration of the aromatic ring with nitric acid,-130,-120
CC(C)(C)c1cc(O)on1 + ClCl -> CC(C)(C)c1noc(O)c1Cl + Cl,chlorination of the aromatic ring,-105,-103
CC(C)(C)c1cc(O)on1 + C -> CC(C)C + Cc1cc(O)on1,exchange of groups with methane,13,4
CC(C)(C)c1cc([N+](=O)[O-])on1 + ClCl -> CC(C)(CCl)c1cc([N+](=O)[O-])on1 + Cl,chlorination of a saturated carbon,-115,-111
CC(C)(C)c1cc([N+](=O)[O-])on1 + C -> CC + CC(C)c1cc([N+](=O)[O-])on1,exchange of groups with methane,20,14
CC(C)(C)c1cc([N+](=O)[O-])on1 + 3 [H][H] -> CC(C)(C)c1cc(N)on1 + 2 O,reduction of the nitro group with hydrogen,-501,-487
CC(C)(C)c1cc([N+](=O)[O-])on1 + ClCl -> CC(C)(C)c1noc([N+](=O)[O-])c1Cl + Cl,chlorination of the aromatic ring,-91,-88
CC(C)(C)c1cc([N+](=O)[O-])on1 + O[N+](=O)[O-] -> CC(C)(C)c1noc([N+](=O)[O-])c1[N+](=O)[O-] + O,nitration of the aromatic ring with nitric acid,-62,-56
CC(C)(C)c1ccno1 + O[N+](=O)[O-] -> CC(C)(C)c1oncc1[N+](=O)[O-] + O,nitration of the aromatic ring with nitric acid,-98,-89
CC(C)(C)c1ccno1 + ClCl -> CC(C)(CCl)c1ccno1 + Cl,chlorination of a saturated carbon,-117,-114
CC(C)(C)c1ccno1 + C -> CC + CC(C)c1ccno1,exchange of groups with methane,23,17
CC(C)(C)c1ccno1 + ClCl -> CC(C)(C)c1oncc1Cl + Cl,chlorination of the aromatic ring,-99,-96
CC(C)(C)c1ccno1 + ClCl -> CC(C)(C)c1cc(Cl)no1 + Cl,chlorination of the aromatic ring,-112,-109
CC(C)(C)c1ccno1 + C -> CC(C)C + Cc1ccno1,exchange of groups with methane,19,10
CC(C)(C)c1ccno1 + O[N+](=O)[O-] -> CC(C)(C)c1cc([N+](=O)[O-])no1 + O,nitration of the aromatic ring with nitric acid,-94,-89
CC(C)c1cc(-c2ccccc2)on1 + ClCl -> CC(CCl)c1cc(-c2ccccc2)on1 + Cl,chlorination of a saturated carbon,-118,-114
CC(C)c1cc(-c2ccccc2)on1 + O[N+](=O)[O-] -> CC(C)c1noc(-c2ccccc2)c1[N+](=O)[O-] + O,nitration of the aromatic ring with nitric acid,-96,-87
CC(C)c1cc(-c2ccccc2)on1 + ClCl -> CC(C)(Cl)c1cc(-c2ccccc2)on1 + Cl,chlorination of a saturated carbon,-129,-124
CC(C)c1cc(-c2ccccc2)on1 + ClCl -> CC(C)c1cc(-c2ccc(Cl)cc2)on1 + Cl,chlorination of the aromatic ring,-122,-120
CC(C)c1cc(-c2ccccc2)on1 + ClCl -> CC(C)c1noc(-c2ccccc2)c1Cl + Cl,chlorination of the aromatic ring,-104,-100
CC(C)c1cc(-c2ccccc2)on1 + O[N+](=O)[O-] -> CC(C)c1cc(-c2cccc([N+](=O)[O-])c2)on1 + O,nitration of the aromatic ring with nitric acid,-125,-119
CC(C)c1cc(C(C)(C)C)on1 + O[N+](=O)[O-] -> CC(C)c1noc(C(C)(C)C)c1[N+](=O)[O-] + O,nitration of the aromatic ring with nitric acid,-98,-88
CC(C)c1cc(C(C)(C)C)on1 + ClCl -> CC(C)(C)c1cc(C(C)(C)Cl)no1 + Cl,chlorination of a saturated carbon,-130,-125
CC(C)c1cc(C(C)(C)C)on1 + C -> CC(C)C + Cc1cc(C(C)C)no1,exchange of groups with methane,19,10
CC(C)c1cc(C(C)(C)C)on1 + ClCl -> CC(C)c1cc(C(C)(C)CCl)on1 + Cl,chlorination of a saturated carbon,-117,-114
CC(C)c1cc(C(C)(C)C)on1 + ClCl -> CC(C)c1noc(C(C)(C)C)c1Cl + Cl,chlorination of the aromatic ring,-102,-98
CC(C)c1cc(C(C)C)on1 + ClCl -> CC(C)c1cc(C(C)CCl)no1 + Cl,chlorination of a saturated carbon,-118,-115
CC(C)c1cc(C(C)C)on1 + ClCl -> CC(C)c1cc(C(C)(C)Cl)no1 + Cl,chlorination of a saturated carbon,-131,-126
CC(C)c1cc(C(C)C)on1 + ClCl -> CC(C)c1noc(C(C)C)c1Cl + Cl,chlorination of the aromatic ring,-109,-106
CC(C)c1cc(C(C)C)on1 + C -> CCC + Cc1cc(C(C)C)on1,exchange of groups with methane,16,8
CC(C)c1cc(C(C)C)on1 + O[N+](=O)[O-] -> CC(C)c1noc(C(C)C)c1[N+](=O)[O-] + O,nitration of the aromatic ring with nitric acid,-111,-103
CC(C)c1cc(C(C)C)on1 + C -> CC + CCc1cc(C(C)C)on1,exchange of groups with methane,16,12
CC(C)c1cc(C2CC2)on1 + C -> CCC + Cc1cc(C2CC2)on1,exchange of groups with methane,16,8
CC(C)c1cc(C2CC2)on1 + O[N+](=O)[O-] -> CC(C)c1noc(C2CC2)c1[N+](=O)[O-] + O,nitration of the aromatic ring with nitric acid,-117,-108
CC(C)c1cc(C2CC2)on1 + ClCl -> CC(CCl)c1cc(C2CC2)on1 + Cl,chlorination of a saturated carbon,-118,-115
CC(C)c1cc(C2CC2)on1 + ClCl -> CC(C)c1noc(C2CC2)c1Cl + Cl,chlorination of the aromatic ring,-107,-103
CC(C)c1cc(C2CC2)on1 + ClCl -> CC(C)c1cc(C2CC2Cl)on1 + Cl,chlorination of a saturated carbon,-119,-116
CC(C)c1cc(C2CC2)on1 + [H][H] -> CC(C)c1cc(C(C)C)on1,opening of the three-membered ring with hydrogen,-158,-124
CC(C)c1cc(C2CC2)on1 + [H][H] -> CCCc1cc(C(C)C)no1,opening of the three-membered ring with hydrogen,-153,-121
CC(C)c1cc(CN)on1 + ClCl -> CC(C)(Cl)c1cc(CN)on1 + Cl,chlorination of a saturated carbon,-129,-125
CC(C)c1cc(CN)on1 + ClCl -> CC(CCl)c1cc(CN)on1 + Cl,chlorination of a saturated carbon,-118,-114
CC(C)c1cc(CN)on1 + C -> CN + Cc1cc(C(C)C)no1,exchange of groups with methane,14,5
CC(C)c1cc(CN)on1 + ClCl -> CC(C)c1noc(CN)c1Cl + Cl,chlorination of the aromatic ring,-109,-106
CC(C)c1cc(CN)on1 + C -> CCC + Cc1cc(CN)on1,exchange of groups with methane,16,8
CC(C)c1cc(CN)on1 + O[N+](=O)[O-] -> CC(C)c1noc(CN)c1[N+](=O)[O-] + O,nitration of the aromatic ring with nitric acid,-112,-102
CC(C)c1cc(Cc2ccccc2)on1 + O[N+](=O)[O-] -> CC(C)c1cc(Cc2cccc([N+](=O)[O-])c2)on1 + O,nitration of the aromatic ring with nitric acid,-126,-118
CC(C)c1cc(Cc2ccccc2)on1 + C -> Cc1cc(C(C)C)no1 + Cc1ccccc1,exchange of groups with methane,9,-5
CC(C)c1cc(Cc2ccccc2)on1 + ClCl -> CC(C)c1cc(Cc2cccc(Cl)c2)on1 + Cl,chlorination of the aromatic ring,-123,-120
CC(C)c1cc(Cc2ccccc2)on1 + ClCl -> CC(CCl)c1cc(Cc2ccccc2)on1 + Cl,chlorination of a saturated carbon,-118,-115
CC(C)c1cc(Cc2ccccc2)on1 + ClCl -> CC(C)(Cl)c1cc(Cc2ccccc2)on1 + Cl,chlorination of a saturated carbon,-130,-125
CC(C)c1cc(Cc2ccccc2)on1 + ClCl -> CC(C)c1noc(Cc2ccccc2)c1Cl + Cl,chlorination of the aromatic ring,-107,-104
CC(C)c1cc(Cc2ccccc2)on1 + O[N+](=O)[O-] -> CC(C)c1noc(Cc2ccccc2)c1[N+](=O)[O-] + O,nitration of the aromatic ring with nitric acid,-111,-101